Proton affinities, computed (gas phase, 298.15 K, machine-learned potential, ±0.018 eV):

**CC#CC#CCCC#N**

ion formed,atom,proton affinity (eV)
CC#CC#CCCC#[NH+],N,8.304

**CC#CC#N**

ion formed,atom,proton affinity (eV)
CC#CC#[NH+],N,8.187

**CC#CC(=O)OC**

ion formed,atom,proton affinity (eV)
CC#CC(=[OH+])OC,O,8.657
CC#CC(=O)[OH+]C,O,7.779

**CC#CC1CO1 (propynyloxirane)**

ion formed,atom,proton affinity (eV)
CC#CC1C[OH+]1,O,8.352

**CC#CC=O**

ion formed,atom,proton affinity (eV)
CC#CC=[OH+],O,8.320